## Enthalpies of isomers of C11H13NS, calculated (isolated molecules, 298.15 K, ±0.01 eV)

isomer	enthalpy above the lowest of these (eV)
CS/C=C/C=N/Cc1ccccc1	0.000
CS/C=C\C=N\Cc1ccccc1	0.023
CS/C=C/C=N\Cc1ccccc1	0.122
CS/C=C\C=N/Cc1ccccc1	0.172